## Reaction energies (computed, gas phase, 298.15 K, from a machine-learned potential, ±0.03 eV)

reaction,type,ΔH (eV)
C=CC1(NO)CC1Br + Br ⇌ CC(Br)C1(NO)CC1Br,addition of hydrogen bromide to the C=C bond,-0.851
C=CC1(NO)CC1Br + Cl ⇌ ONC1(CCCl)CC1Br,addition of hydrogen chloride to the C=C bond,-0.692
C=CC1(NO)CC1Br + ClCl ⇌ C=CC1(NO)CC1(Cl)Br + Cl,chlorination of a saturated carbon,-0.991
C=CC1(NO)CC1Br + C ⇌ C=C + CC1(NO)CC1Br,exchange of groups with methane,0.196
C=CC1(S(=O)(=O)Nc2n[nH]cc2COC)CCCCC1 + Br ⇌ COCc1c[nH]nc1NS(=O)(=O)C1(CCBr)CCCCC1,addition of hydrogen bromide to the C=C bond,-0.774
C=CC1(S(=O)(=O)Nc2n[nH]cc2COC)CCCCC1 + C ⇌ C=C + COCc1c[nH]nc1NS(=O)(=O)C1(C)CCCCC1,exchange of groups with methane,0.149
C=CC1(S(=O)(=O)Nc2n[nH]cc2COC)CCCCC1 + ClCl ⇌ C=CC1(S(=O)(=O)Nc2n[nH]c(Cl)c2COC)CCCCC1 + Cl,chlorination of the aromatic ring,-1.221
C=CC1(SC)CCNC1 + [H][H] ⇌ CCC1(SC)CCNC1,hydrogenation of the C=C bond,-1.238
C=CC1(SC)CCNC1 + OO ⇌ C=CC1(S(C)=O)CCNC1 + O,oxidation of the sulfur atom with hydrogen peroxide,-2.323
C=CC1(SC)CCNC1 + C ⇌ C=C + CSC1(C)CCNC1,exchange of groups with methane,0.236
C=CC1(SC)CCNC1 + ClCl ⇌ C=CC1(SC)CNC(Cl)C1 + Cl,chlorination of a saturated carbon,-1.488